Calculated enthalpies of isomers (isolated molecules, 298.15 K):

**C13H10O2S (±0.7 kcal/mol)**

isomer: ΔH relative to the lowest isomer listed (kcal/mol)
C#Cc1cccc2ccc(S(C)(=O)=O)cc12: 34.4
O=C(Cc1ccccc1)C(=O)c1cccs1: 5.9
O=C(CC(=O)c1cccs1)c1ccccc1: 0.0
C#Cc1ccc2cccc(S(C)(=O)=O)c2c1: 36.3
c1ccc2c(OCc3ccsc3)occ2c1: 32.1

**C10H18N2O (±0.2 kcal/mol)**

C=C[C@H](N/C=C\NC(C)=O)C(C)C: 0.0
C=C[C@H](N/C=C/NC(C)=O)C(C)C: 3.4

**C7H11BrF3N3OS (±0.3 kcal/mol)**

N[C@H]1[C@H](NN/C=C\C(F)(F)F)SC[C@]1(O)Br: 1.4
N[C@H]1[C@H](NN/C=C/C(F)(F)F)SC[C@@]1(O)Br: 0.0
N[C@H]1[C@H](NN/C=C/C(F)(F)F)SC[C@]1(O)Br: 0.3
N[C@H]1[C@H](NN/C=C\C(F)(F)F)SC[C@@]1(O)Br: 3.3

**C5H3F4NO2 (±0.2 kcal/mol)**

O=C1NC(=O)[C@H](C(F)(F)F)[C@H]1F: 0.0
O=C1NC(=O)[C@@H](C(F)(F)F)[C@H]1F: 2.6

**C12H14N2O2 (±0.7 kcal/mol)**

C=CO[C@H](/C=C/c1ccc(N)cc1)C(N)=O: 0.0
C=CCN(C)/C=C/c1ccc([N+](=O)[O-])cc1: 74.8

**C8H18N2Si (±0.2 kcal/mol)**

C[Si](C)(C)[C@H]1CCN[C@@H]2N[C@@H]21: 2.2
C[Si](C)(C)[C@H]1CCN[C@@H]2N[C@H]21: 38.1
C[Si](C)(C)[C@H]1CCN[C@H]2N[C@@H]21: 39.6
C[Si](C)(C)[C@H]1CCN[C@H]2N[C@H]21: 0.0

**C16H28F2N2O (±0.3 kcal/mol)**

CN(CC(F)F)[C@H]1[C@@H](CO)[C@@]2(C)[C@H]3CCCC[C@H]3NC[C@H]12: 15.8
CN(CC(F)F)[C@H]1[C@H](CO)[C@@]2(C)[C@@H]1CN[C@@H]1CCCC[C@H]12: 0.6
CN(CC(F)F)[C@H]1[C@H](CO)[C@@]2(C)[C@H]3CCCC[C@@H]3NC[C@H]12: 11.0
CN(CC(F)F)[C@H]1[C@H](CO)[C@]2(C)[C@H]1CN[C@H]1CCCC[C@H]12: 0.0

**C19H27NO3S (±1 kcal/mol)**

O=S(=O)(N[C@H]1CC[C@@H]2CCCCC[C@H]2C1)c1ccc2c(c1)CCO2: 0.0
C(#C[C@H]1C[C@@H]2OCC[C@]2(C[C@@]23CCC[C@@H]2CON3)S1)[C@H]1CCCO1: 90.0
O=C(CCO[C@H]1CCCC[C@H]2[C@@H]3NCC[C@H]3CO[C@@H]21)c1ccsc1: 21.3
COc1cc(OC[C@H]2CCCSC2)nc2c1CC[C@@H](C=O)CCC2: 12.0